## Bonds broken and formed, computed (isolated molecules, 298.15 K, bond dissociation enthalpies in kcal/mol, ±0.4 kcal/mol)

C#CCP(C)C + hydrogen fluoride (F) -> fluoromethane (CF) + C#CCPC
Broken: C-P in C#CCP(C)C 75.6, F-H in hydrogen fluoride (F) 136.3
Formed: C-F in fluoromethane (CF) 110.3, P-H in C#CCPC 81.0
ΔH = 211.9 - 191.3 = 20.6 kcal/mol